Calculated effects of one substituent (gas phase, 298.15 K, from a machine-learned potential, ±0.02 eV)

**Bond dissociation enthalpy**

substituent	molecule	product	bond dissociation enthalpy (eV)
methyl	CCC(=O)NCC(C)C	CCC([NH])=O + [CH2]C(C)C	4.164
H	CC(=O)NCC(C)C	CC([NH])=O + [CH2]C(C)C	4.176
ethyl	CCCC(=O)NCC(C)C	CCCC([NH])=O + [CH2]C(C)C	4.194
diazomethyl	CC(C)CNC(=O)CC=[N+]=[N-]	[CH2]C(C)C + [N-]=[N+]=CCC([NH])=O	4.203
tert-butyl	CC(C)CNC(=O)CC(C)(C)C	[CH2]C(C)C + CC(C)(C)CC([NH])=O	4.214
isopropyl	CC(C)CNC(=O)CC(C)C	[CH2]C(C)C + CC(C)CC([NH])=O	4.214
cyclopropyl	CC(C)CNC(=O)CC1CC1	[CH2]C(C)C + [NH]C(=O)CC1CC1	4.225
propargyl	C#CCCC(=O)NCC(C)C	C#CCCC([NH])=O + [CH2]C(C)C	4.225
vinyl	C=CCC(=O)NCC(C)C	C=CCC([NH])=O + [CH2]C(C)C	4.230
aminomethyl	CC(C)CNC(=O)CCN	[CH2]C(C)C + [NH]C(=O)CCN	4.239
hydroxy	CC(C)CNC(=O)CO	[CH2]C(C)C + [NH]C(=O)CO	4.242
acetoxy	CC(=O)OCC(=O)NCC(C)C	CC(=O)OCC([NH])=O + [CH2]C(C)C	4.252
hydroxymethyl	CC(C)CNC(=O)CCO	[CH2]C(C)C + [NH]C(=O)CCO	4.252
phenyl	CC(C)CNC(=O)Cc1ccccc1	[CH2]C(C)C + [NH]C(=O)Cc1ccccc1	4.259
amino	CC(C)CNC(=O)CN	[CH2]C(C)C + [NH]C(=O)CN	4.261
methylthio	CSCC(=O)NCC(C)C	CSCC([NH])=O + [CH2]C(C)C	4.277
mercapto	CC(C)CNC(=O)CS	[CH2]C(C)C + [NH]C(=O)CS	4.278
benzyl	CC(C)CNC(=O)CCc1ccccc1	[CH2]C(C)C + [NH]C(=O)CCc1ccccc1	4.290
trifluoromethyl	CC(C)CNC(=O)CC(F)(F)F	[CH2]C(C)C + [NH]C(=O)CC(F)(F)F	4.294
acetamido	CC(=O)NCC(=O)NCC(C)C	CC(=O)NCC([NH])=O + [CH2]C(C)C	4.302
formyl	CC(C)CNC(=O)CC=O	[CH2]C(C)C + [NH]C(=O)CC=O	4.302
acetyl	CC(=O)CC(=O)NCC(C)C	CC(=O)CC([NH])=O + [CH2]C(C)C	4.302
oxiranyl	CC(C)CNC(=O)CC1CO1	[CH2]C(C)C + [NH]C(=O)CC1CO1	4.303
carbamoyl	CC(C)CNC(=O)CC(N)=O	[CH2]C(C)C + [NH]C(=O)CC(N)=O	4.309
methylsulfonyloxy	CC(C)CNC(=O)COS(C)(=O)=O	[CH2]C(C)C + CS(=O)(=O)OCC([NH])=O	4.313
bromo	CC(C)CNC(=O)CBr	[CH2]C(C)C + [NH]C(=O)CBr	4.316
azidocarbonyl	CC(C)CNC(=O)CC(=O)N=[N+]=[N-]	[CH2]C(C)C + [N-]=[N+]=NC(=O)CC([NH])=O	4.317
carboxy	CC(C)CNC(=O)CC(=O)O	[CH2]C(C)C + [NH]C(=O)CC(=O)O	4.318
methoxycarbonyl	COC(=O)CC(=O)NCC(C)C	COC(=O)CC([NH])=O + [CH2]C(C)C	4.320
ethynyl	C#CCC(=O)NCC(C)C	C#CCC([NH])=O + [CH2]C(C)C	4.326
chloro	CC(C)CNC(=O)CCl	[CH2]C(C)C + [NH]C(=O)CCl	4.345
methoxy	COCC(=O)NCC(C)C	COCC([NH])=O + [CH2]C(C)C	4.349
nitro	CC(C)CNC(=O)C[N+](=O)[O-]	[CH2]C(C)C + [NH]C(=O)C[N+](=O)[O-]	4.355
methylperoxy	COOCC(=O)NCC(C)C	COOCC([NH])=O + [CH2]C(C)C	4.361
methylsulfonyl	CC(C)CNC(=O)CS(C)(=O)=O	[CH2]C(C)C + CS(=O)(=O)CC([NH])=O	4.362
dimethylamino	CC(C)CNC(=O)CN(C)C	[CH2]C(C)C + CN(C)CC([NH])=O	4.363
cyano	CC(C)CNC(=O)CC#N	[CH2]C(C)C + N#CCC([NH])=O	4.366
fluoro	CC(C)CNC(=O)CF	[CH2]C(C)C + [NH]C(=O)CF	4.388
sulfooxy	CC(C)CNC(=O)COS(=O)(=O)O	[CH2]C(C)C + [NH]C(=O)COS(=O)(=O)O	4.411

**Proton affinity**

substituent	molecule	product	proton affinity (eV)
nitro	NC(=O)c1nc([N+](=O)[O-])co1	NC(=O)c1[nH+]c([N+](=O)[O-])co1	8.455
cyano	N#Cc1coc(C(N)=O)n1	N#Cc1coc(C(N)=O)[nH+]1	8.518
trifluoromethyl	NC(=O)c1nc(C(F)(F)F)co1	NC(=O)c1[nH+]c(C(F)(F)F)co1	8.661
fluoro	NC(=O)c1nc(F)co1	NC(=O)c1[nH+]c(F)co1	8.682
methylsulfonyl	CS(=O)(=O)c1coc(C(N)=O)n1	CS(=O)(=O)c1coc(C(N)=O)[nH+]1	8.784
chloro	NC(=O)c1nc(Cl)co1	NC(=O)c1[nH+]c(Cl)co1	8.872
formyl	NC(=O)c1nc(C=O)co1	NC(=O)c1[nH+]c(C=O)co1	8.902
bromo	NC(=O)c1nc(Br)co1	NC(=O)c1[nH+]c(Br)co1	8.933
carbamoyl	NC(=O)c1coc(C(N)=O)n1	NC(=O)c1coc(C(N)=O)[nH+]1	8.992
carboxy	NC(=O)c1nc(C(=O)O)co1	NC(=O)c1[nH+]c(C(=O)O)co1	9.001
hydroxy	NC(=O)c1nc(O)co1	NC(=O)c1[nH+]c(O)co1	9.003
acetyl	CC(=O)c1coc(C(N)=O)n1	CC(=O)c1coc(C(N)=O)[nH+]1	9.066
mercapto	NC(=O)c1nc(S)co1	NC(=O)c1[nH+]c(S)co1	9.086
ethynyl	C#Cc1coc(C(N)=O)n1	C#Cc1coc(C(N)=O)[nH+]1	9.089
H	NC(=O)c1ncco1	NC(=O)c1[nH+]cco1	9.118
acetoxy	CC(=O)Oc1coc(C(N)=O)n1	CC(=O)Oc1coc(C(N)=O)[nH+]1	9.131
methoxycarbonyl	COC(=O)c1coc(C(N)=O)n1	COC(=O)c1coc(C(N)=O)[nH+]1	9.140
vinyl	C=Cc1coc(C(N)=O)n1	C=Cc1coc(C(N)=O)[nH+]1	9.228
methoxy	COc1coc(C(N)=O)n1	COc1coc(C(N)=O)[nH+]1	9.232
methylthio	CSc1coc(C(N)=O)n1	CSc1coc(C(N)=O)[nH+]1	9.234
amino	NC(=O)c1nc(N)co1	NC(=O)c1[nH+]c(N)co1	9.245
acetamido	CC(=O)Nc1coc(C(N)=O)n1	CC(=O)Nc1coc(C(N)=O)[nH+]1	9.275
methyl	Cc1coc(C(N)=O)n1	Cc1coc(C(N)=O)[nH+]1	9.298
hydroxymethyl	NC(=O)c1nc(CO)co1	NC(=O)c1[nH+]c(CO)co1	9.320
cyclopropyl	NC(=O)c1nc(C2CC2)co1	NC(=O)c1[nH+]c(C2CC2)co1	9.332
phenyl	NC(=O)c1nc(-c2ccccc2)co1	NC(=O)c1[nH+]c(-c2ccccc2)co1	9.342
ethyl	CCc1coc(C(N)=O)n1	CCc1coc(C(N)=O)[nH+]1	9.343
isopropyl	CC(C)c1coc(C(N)=O)n1	CC(C)c1coc(C(N)=O)[nH+]1	9.376
dimethylamino	CN(C)c1coc(C(N)=O)n1	CN(C)c1coc(C(N)=O)[nH+]1	9.403
tert-butyl	CC(C)(C)c1coc(C(N)=O)n1	CC(C)(C)c1coc(C(N)=O)[nH+]1	9.414
benzyl	NC(=O)c1nc(Cc2ccccc2)co1	NC(=O)c1[nH+]c(Cc2ccccc2)co1	9.442
aminomethyl	NCc1coc(C(N)=O)n1	NCc1coc(C(N)=O)[nH+]1	9.471